Bond strengths, computed (gas phase, 298.15 K, ±0.6 kcal/mol)

CN(C)c1ccc(Cc2ccccc2)cc1:

| bond | radicals formed | bond dissociation enthalpy (kcal/mol) |
| --- | --- | --- |
| C-N | [CH3] + C[N]c1ccc(Cc2ccccc2)cc1 | 68.9 |
| C-H | CN(C)c1ccc([CH]c2ccccc2)cc1 + [H] | 81.9 |
| C-C | [CH2]c1ccc(N(C)C)cc1 + [c]1ccccc1 | 89.3 |
| C-H | [CH2]N(C)c1ccc(Cc2ccccc2)cc1 + [H] | 90.0 |
| C-C | CN(C)c1cc[c]cc1 + [CH2]c1ccccc1 | 91.4 |
| C-N | C[N]C + [c]1ccc(Cc2ccccc2)cc1 | 94.3 |
| C-H | CN(C)c1[c]cc(Cc2ccccc2)cc1 + [H] | 111.2 |
| C-H | CN(C)c1c[c]c(Cc2ccccc2)cc1 + [H] | 112.1 |
| C-H | CN(C)c1ccc(Cc2c[c]ccc2)cc1 + [H] | 112.3 |
| C-H | CN(C)c1ccc(Cc2[c]cccc2)cc1 + [H] | 112.5 |
| C-H | CN(C)c1ccc(Cc2cc[c]cc2)cc1 + [H] | 112.8 |

CN(C)c1ccc(N(C)C)cc1:

| bond | radicals formed | bond dissociation enthalpy (kcal/mol) |
| --- | --- | --- |
| C-N | [CH3] + C[N]c1ccc(N(C)C)cc1 | 65.2 |
| C-H | [CH2]N(C)c1ccc(N(C)C)cc1 + [H] | 89.8 |
| C-N | C[N]C + CN(C)c1cc[c]cc1 | 93.7 |
| C-H | CN(C)c1[c]cc(N(C)C)cc1 + [H] | 110.8 |

CN(C)c1ccc(S(C)(=O)=O)cc1:

| bond | radicals formed | bond dissociation enthalpy (kcal/mol) |
| --- | --- | --- |
| C-S | CN(C)c1ccc([S](=O)=O)cc1 + [CH3] | 71.2 |
| C-N | [CH3] + C[N]c1ccc(S(C)(=O)=O)cc1 | 72.6 |
| C-S | CN(C)c1cc[c]cc1 + C[S](=O)=O | 86.5 |
| C-H | [CH2]N(C)c1ccc(S(C)(=O)=O)cc1 + [H] | 90.6 |
| C-N | C[N]C + CS(=O)(=O)c1cc[c]cc1 | 97.0 |
| C-H | [CH2]S(=O)(=O)c1ccc(N(C)C)cc1 + [H] | 103.7 |
| C-H | CN(C)c1[c]cc(S(C)(=O)=O)cc1 + [H] | 111.7 |
| C-H | CN(C)c1c[c]c(S(C)(=O)=O)cc1 + [H] | 114.0 |

CN(C)c1ccc(S)cc1:

| bond | radicals formed | bond dissociation enthalpy (kcal/mol) |
| --- | --- | --- |
| C-N | [CH3] + C[N]c1ccc(S)cc1 | 68.3 |
| S-H | CN(C)c1ccc([S])cc1 + [H] | 75.8 |
| C-S | CN(C)c1cc[c]cc1 + [SH] | 88.7 |
| C-H | [CH2]N(C)c1ccc(S)cc1 + [H] | 90.2 |
| C-N | C[N]C + Sc1cc[c]cc1 | 95.0 |
| C-H | CN(C)c1[c]cc(S)cc1 + [H] | 111.2 |
| C-H | CN(C)c1c[c]c(S)cc1 + [H] | 112.9 |